# Calculated isomers (isolated molecules, 298.15 K)

## C15H17ClN2O2S2 (±0.3 kcal/mol)

isomer,enthalpy above the lowest of these (kcal/mol)
CSc1cc(NC(=O)[C@H]2C[C@H](Cl)SC[C@H]2CO)ccc1C#N,0.0
CSc1cc(NC(=O)[C@H]2C[C@@H](Cl)SC[C@H]2CO)ccc1C#N,0.3
CSc1cc(NC(=O)[C@H]2C[C@H](Cl)SC[C@@H]2CO)ccc1C#N,0.8
CSc1cc(NC(=O)[C@H]2C[C@@H](Cl)SC[C@@H]2CO)ccc1C#N,2.9

## C10H11NO4 (±0.7 kcal/mol)

isomer,enthalpy above the lowest of these (kcal/mol)
O=C(O)CN(Cc1ccccc1)C(=O)O,0.0
O=C(O)c1cccc(C(=O)NCCO)c1,6.1
O=C(O)C[C@H](O)C(=O)Cc1ccncc1,20.7
CC(=O)NCOC(=O)/C=C/c1ccco1,33.9
O=C(CCc1ccccc1)OC[N+](=O)[O-],84.4
COC/C(O)=C/c1ccc([N+](=O)[O-])cc1,110.0

## C16H27N3O3 (±0.3 kcal/mol)

isomer,enthalpy above the lowest of these (kcal/mol)
CC(=O)[C@H]1N[C@H](C)C[C@@H]1/N=N/[C@@H]1CCCC[C@H](C(=O)O)CC1,0.0
CC(=O)[C@H]1N[C@H](C)C[C@H]1/N=N/[C@@H]1CCCC[C@H](C(=O)O)CC1,0.6
CC(=O)[C@H]1N[C@H](C)C[C@H]1/N=N\[C@@H]1CCCC[C@@H](C(=O)O)CC1,11.0

## C12H19N (±0.2 kcal/mol)

isomer,enthalpy above the lowest of these (kcal/mol)
C=C[C@H]1CCC[C@H]2[C@@H]3CNCC[C@]123,0.0
C=C[C@H]1CCC[C@H]2[C@H]3CNCC[C@@]123,34.7
C=C[C@H]1CCC[C@H]2[C@H]3CNCC[C@]123,40.9
C=C[C@H]1CCC[C@@H]2[C@H]3CNCC[C@]123,65.0

## C7H12N2O2 (±0.2 kcal/mol)

isomer,enthalpy above the lowest of these (kcal/mol)
CN(C)/C=C/C=N/CC(=O)O,0.0
CN(C)/C=C/C=N\CC(=O)O,0.2
CN(C)/C=C\C=N\CC(=O)O,5.5
CN(C)/C=C\C=N/CC(=O)O,5.9

## C19H35BrN2 (±0.3 kcal/mol)

isomer,enthalpy above the lowest of these (kcal/mol)
C[C@H]1CCC[C@@H](N(C)[C@H]2CCC[C@H]3CCCCC[C@@]32Br)CN1,0.0
C[C@H]1CCC[C@H](N(C)[C@H]2CCC[C@H]3CCCCC[C@@]32Br)CN1,2.9
C[C@H]1CCC[C@H](N(C)[C@@H]2CCC[C@@H]3CCCCC[C@]32Br)CN1,5.1
C[C@H]1CCC[C@H](N(C)[C@H]2CCC[C@@H]3CCCCC[C@]32Br)CN1,9.0

## C5H8O2 (±0.17 kcal/mol)

isomer,enthalpy above the lowest of these (kcal/mol)
O=C[C@H]1C[C@@H]1CO,0.0
O=C[C@H]1C[C@H]1CO,0.1

## C9H15BrF3N3O (±0.3 kcal/mol)

isomer,enthalpy above the lowest of these (kcal/mol)
C=C[C@]1(Br)[C@H](O)C[C@H](NC)N[C@]1(N)C(F)(F)F,0.0
C=C[C@]1(Br)[C@@H](O)C[C@H](NC)N[C@]1(N)C(F)(F)F,1.1
C=C[C@]1(Br)[C@H](O)C[C@@H](NC)N[C@]1(N)C(F)(F)F,1.2
C=C[C@]1(Br)[C@H](O)C[C@H](NC)N[C@@]1(N)C(F)(F)F,3.0